Electron affinities of radicals, computed (isolated molecules, 298.15 K, ±0.5 kcal/mol)

radical: anion; electron affinity (kcal/mol)
[CH2]C(=O)NCOC[N+](=O)[O-]: [CH2-]C(=O)NCOC[N+](=O)[O-]; 51.6
CC(=O)[N]COC[N+](=O)[O-]: CC(=O)[N-]COC[N+](=O)[O-]; 79.9